# Conformers, calculated (isolated molecules, atoms numbered as in the SMILES, hydrogens last, ±0.4 kJ/mol)

## C=CCC(=O)N(C)C[S@](C)=O

{"conformer": "1", "shape": "C1-C2-C3-C4 126°; C2-C3-C4-O5 87°; C3-C4-N6-C7 -1°; C4-N6-C8-S9 -105°; N6-C8-S9-C10 53°", "energy_above_the_lowest_kj_per_mol": 0.00}
{"conformer": "2", "shape": "C1-C2-C3-C4 -128°; C2-C3-C4-O5 -90°; C3-C4-N6-C7 3°; C4-N6-C8-S9 -103°; N6-C8-S9-C10 59°", "energy_above_the_lowest_kj_per_mol": 1.33}
{"conformer": "3", "shape": "C1-C2-C3-C4 -129°; C2-C3-C4-O5 -10°; C3-C4-N6-C7 -3°; C4-N6-C8-S9 -106°; N6-C8-S9-C10 58°", "energy_above_the_lowest_kj_per_mol": 1.87}
{"conformer": "4", "shape": "C1-C2-C3-C4 4°; C2-C3-C4-O5 -97°; C3-C4-N6-C7 2°; C4-N6-C8-S9 -102°; N6-C8-S9-C10 58°", "energy_above_the_lowest_kj_per_mol": 2.64}
{"conformer": "5", "shape": "C1-C2-C3-C4 -124°; C2-C3-C4-O5 -95°; C3-C4-N6-C7 -8°; C4-N6-C8-S9 91°; N6-C8-S9-C10 -176°", "energy_above_the_lowest_kj_per_mol": 8.13}

## C=C(C)[C@H](O)C(=O)CC(=O)OC

{"conformer": "1", "shape": "C1-C2-C4-O5 17°; C2-C4-O5-H19 -168°; C2-C4-C6-O7 -84°; C4-C6-C8-C9 87°; C6-C8-C9-O10 -33°; hydrogen bond O5-H···O10 1.95 Å", "energy_above_the_lowest_kj_per_mol": 0.00}
{"conformer": "2", "shape": "C1-C2-C4-O5 -130°; C2-C4-O5-H19 -129°; C2-C4-C6-O7 128°; C4-C6-C8-C9 -47°; C6-C8-C9-O10 -25°; hydrogen bond O5-H···O7 1.99 Å", "energy_above_the_lowest_kj_per_mol": 0.03}
{"conformer": "3", "shape": "C1-C2-C4-O5 -136°; C2-C4-O5-H19 -122°; C2-C4-C6-O7 122°; C4-C6-C8-C9 85°; C6-C8-C9-O10 30°; hydrogen bond O5-H···O7 1.99 Å", "energy_above_the_lowest_kj_per_mol": 1.17}
{"conformer": "4", "shape": "C1-C2-C4-O5 11°; C2-C4-O5-H19 -60°; C2-C4-C6-O7 -78°; C4-C6-C8-C9 -55°; C6-C8-C9-O10 82°; hydrogen bond O5-H···O10 1.91 Å", "energy_above_the_lowest_kj_per_mol": 5.65}

## C#C[C@H]1C(=O)N[C@H]1CC(C)=O

{"conformer": "1", "shape": "N6-C7-C8-C9 -66°; C7-C8-C9-C10 -176°", "energy_above_the_lowest_kj_per_mol": 0.00}
{"conformer": "2", "shape": "N6-C7-C8-C9 174°; C7-C8-C9-C10 -163°", "energy_above_the_lowest_kj_per_mol": 4.75}

## C#C[C@H]1C(=O)N[C@@H]1CC(C)=O

{"conformer": "1", "shape": "N6-C7-C8-C9 65°; C7-C8-C9-C10 177°", "energy_above_the_lowest_kj_per_mol": 0.00}
{"conformer": "2", "shape": "N6-C7-C8-C9 65°; C7-C8-C9-C10 173°", "energy_above_the_lowest_kj_per_mol": 0.01}
{"conformer": "3", "shape": "N6-C7-C8-C9 -173°; C7-C8-C9-C10 176°", "energy_above_the_lowest_kj_per_mol": 10.46}

## O=C(O)[C@H]1CCCS[C@H]1B(O)O

{"conformer": "1", "shape": "O1-C2-O3-H13 1°; O1-C2-C4-C5 -165°; S8-C9-B10-O11 -29°; C9-B10-O11-H22 5°; C9-B10-O12-H23 178°; C2 on C4 equatorial; B10 on C9 axial", "energy_above_the_lowest_kj_per_mol": 0.00}
{"conformer": "2", "shape": "O1-C2-O3-H13 1°; O1-C2-C4-C5 -104°; S8-C9-B10-O11 79°; C9-B10-O11-H22 -179°; C9-B10-O12-H23 176°; C2 on C4 equatorial; B10 on C9 axial", "energy_above_the_lowest_kj_per_mol": 13.79}
{"conformer": "3", "shape": "O1-C2-O3-H13 179°; O1-C2-C4-C5 -152°; S8-C9-B10-O11 174°; C9-B10-O11-H22 179°; C9-B10-O12-H23 9°; C2 on C4 axial; B10 on C9 equatorial", "energy_above_the_lowest_kj_per_mol": 21.87}
{"conformer": "4", "shape": "O1-C2-O3-H13 -171°; O1-C2-C4-C5 79°; S8-C9-B10-O11 167°; C9-B10-O11-H22 -179°; C9-B10-O12-H23 179°; C2 on C4 axial; B10 on C9 equatorial", "energy_above_the_lowest_kj_per_mol": 27.50}

## O=C(O)[C@H]1CCCS[C@@H]1B(O)O

{"conformer": "1", "shape": "O1-C2-O3-H13 0°; O1-C2-C4-C5 -158°; S8-C9-B10-O11 22°; C9-B10-O11-H22 -4°; C9-B10-O12-H23 -177°; C2 on C4 axial; B10 on C9 axial", "energy_above_the_lowest_kj_per_mol": 0.00}
{"conformer": "2", "shape": "O1-C2-O3-H13 -1°; O1-C2-C4-C5 -90°; S8-C9-B10-O11 -127°; C9-B10-O11-H22 -180°; C9-B10-O12-H23 -4°; C2 on C4 equatorial; B10 on C9 equatorial", "energy_above_the_lowest_kj_per_mol": 2.22}
{"conformer": "3", "shape": "O1-C2-O3-H13 0°; O1-C2-C4-C5 -100°; S8-C9-B10-O11 164°; C9-B10-O11-H22 4°; C9-B10-O12-H23 179°; C2 on C4 equatorial; B10 on C9 equatorial; hydrogen bond O11-H···O1 1.94 Å", "energy_above_the_lowest_kj_per_mol": 3.61}
{"conformer": "4", "shape": "O1-C2-O3-H13 -1°; O1-C2-C4-C5 -53°; S8-C9-B10-O11 -120°; C9-B10-O11-H22 -4°; C9-B10-O12-H23 -180°; C2 on C4 equatorial; B10 on C9 equatorial", "energy_above_the_lowest_kj_per_mol": 11.85}